# Reaction enthalpies from bond strengths, calculated (isolated molecules, 298.15 K, bond dissociation enthalpies in kcal/mol, ±0.5 kcal/mol)

O=C(C=CC1CO1)OCCCO + [H][H] → CO + CCOC(=O)C=CC1CO1
Broken: C-C in O=C(C=CC1CO1)OCCCO 90.4, H-H in [H][H] 104.1
Formed: C-H in CO 96.0, C-H in CCOC(=O)C=CC1CO1 103.0
ΔH = 194.5 - 199.0 = -4.5 kcal/mol